Bond dissociation enthalpy by substituent, calculated (isolated molecules, 298.15 K, ±2 kJ/mol)

substituent: molecule; product; bond dissociation enthalpy (kJ/mol)
methoxycarbonyl: COC(=O)CNC(=O)NCS(C)(=O)=O; COC(=O)CNC(=O)N[CH]S(C)(=O)=O + [H]; 388.2
carbamoyl: CS(=O)(=O)CNC(=O)NCC(N)=O; CS(=O)(=O)[CH]NC(=O)NCC(N)=O + [H]; 389.2
ethyl: CCCNC(=O)NCS(C)(=O)=O; CCCNC(=O)N[CH]S(C)(=O)=O + [H]; 389.2
isopropyl: CC(C)CNC(=O)NCS(C)(=O)=O; CC(C)CNC(=O)N[CH]S(C)(=O)=O + [H]; 389.3
methyl: CCNC(=O)NCS(C)(=O)=O; CCNC(=O)N[CH]S(C)(=O)=O + [H]; 390.2
H: CNC(=O)NCS(C)(=O)=O; CNC(=O)N[CH]S(C)(=O)=O + [H]; 390.3
formyl: CS(=O)(=O)CNC(=O)NCC=O; CS(=O)(=O)[CH]NC(=O)NCC=O + [H]; 390.4
cyclopropyl: CS(=O)(=O)CNC(=O)NCC1CC1; CS(=O)(=O)[CH]NC(=O)NCC1CC1 + [H]; 390.4
dimethylamino: CN(C)CNC(=O)NCS(C)(=O)=O; CN(C)CNC(=O)N[CH]S(C)(=O)=O + [H]; 390.4
carboxy: CS(=O)(=O)CNC(=O)NCC(=O)O; CS(=O)(=O)[CH]NC(=O)NCC(=O)O + [H]; 390.7
tert-butyl: CC(C)(C)CNC(=O)NCS(C)(=O)=O; CC(C)(C)CNC(=O)N[CH]S(C)(=O)=O + [H]; 390.8
phenyl: CS(=O)(=O)CNC(=O)NCc1ccccc1; CS(=O)(=O)[CH]NC(=O)NCc1ccccc1 + [H]; 390.9
ethynyl: C#CCNC(=O)NCS(C)(=O)=O; C#CCNC(=O)N[CH]S(C)(=O)=O + [H]; 391.0
methylthio: CSCNC(=O)NCS(C)(=O)=O; CSCNC(=O)N[CH]S(C)(=O)=O + [H]; 391.0
acetyl: CC(=O)CNC(=O)NCS(C)(=O)=O; CC(=O)CNC(=O)N[CH]S(C)(=O)=O + [H]; 391.1
amino: CS(=O)(=O)CNC(=O)NCN; CS(=O)(=O)[CH]NC(=O)NCN + [H]; 391.2
vinyl: C=CCNC(=O)NCS(C)(=O)=O; C=CCNC(=O)N[CH]S(C)(=O)=O + [H]; 391.6
acetoxy: CC(=O)OCNC(=O)NCS(C)(=O)=O; CC(=O)OCNC(=O)N[CH]S(C)(=O)=O + [H]; 391.6
mercapto: CS(=O)(=O)CNC(=O)NCS; CS(=O)(=O)[CH]NC(=O)NCS + [H]; 391.6
hydroxy: CS(=O)(=O)CNC(=O)NCO; CS(=O)(=O)[CH]NC(=O)NCO + [H]; 392.3
trifluoromethyl: CS(=O)(=O)CNC(=O)NCC(F)(F)F; CS(=O)(=O)[CH]NC(=O)NCC(F)(F)F + [H]; 393.0
cyano: CS(=O)(=O)CNC(=O)NCC#N; CS(=O)(=O)[CH]NC(=O)NCC#N + [H]; 393.3
bromo: CS(=O)(=O)CNC(=O)NCBr; CS(=O)(=O)[CH]NC(=O)NCBr + [H]; 393.9
chloro: CS(=O)(=O)CNC(=O)NCCl; CS(=O)(=O)[CH]NC(=O)NCCl + [H]; 394.1
methoxy: COCNC(=O)NCS(C)(=O)=O; COCNC(=O)N[CH]S(C)(=O)=O + [H]; 394.6
benzyl: CS(=O)(=O)CNC(=O)NCCc1ccccc1; CS(=O)(=O)[CH]NC(=O)NCCc1ccccc1 + [H]; 394.6
acetamido: CC(=O)NCNC(=O)NCS(C)(=O)=O; CC(=O)NCNC(=O)N[CH]S(C)(=O)=O + [H]; 395.3
aminomethyl: CS(=O)(=O)CNC(=O)NCCN; CS(=O)(=O)[CH]NC(=O)NCCN + [H]; 396.7
nitro: CS(=O)(=O)CNC(=O)NC[N+](=O)[O-]; CS(=O)(=O)[CH]NC(=O)NC[N+](=O)[O-] + [H]; 396.8
fluoro: CS(=O)(=O)CNC(=O)NCF; CS(=O)(=O)[CH]NC(=O)NCF + [H]; 398.1
methylsulfonyl: CS(=O)(=O)CNC(=O)NCS(C)(=O)=O; CS(=O)(=O)[CH]NC(=O)NCS(C)(=O)=O + [H]; 400.1
hydroxymethyl: CS(=O)(=O)CNC(=O)NCCO; CS(=O)(=O)[CH]NC(=O)NCCO + [H]; 413.5

vinyl: C=CCCCCCCc1ccccc1; [CH2]C=C + [CH2]CCCCc1ccccc1; 311.9
phenyl: c1ccc(CCCCCCc2ccccc2)cc1; [CH2]c1ccccc1 + [CH2]CCCCc1ccccc1; 329.4
ethynyl: C#CCCCCCCc1ccccc1; C#C[CH2] + [CH2]CCCCc1ccccc1; 330.7
dimethylamino: CN(C)CCCCCCc1ccccc1; [CH2]N(C)C + [CH2]CCCCc1ccccc1; 338.0
amino: NCCCCCCc1ccccc1; [CH2]N + [CH2]CCCCc1ccccc1; 341.1
methylthio: CSCCCCCCc1ccccc1; [CH2]SC + [CH2]CCCCc1ccccc1; 342.7
formyl: O=CCCCCCCc1ccccc1; [CH2]C=O + [CH2]CCCCc1ccccc1; 346.3
mercapto: SCCCCCCc1ccccc1; [CH2]S + [CH2]CCCCc1ccccc1; 348.2
cyano: N#CCCCCCCc1ccccc1; [CH2]C#N + [CH2]CCCCc1ccccc1; 351.3
acetamido: CC(=O)NCCCCCCc1ccccc1; [CH2]NC(C)=O + [CH2]CCCCc1ccccc1; 351.8
acetyl: CC(=O)CCCCCCc1ccccc1; [CH2]C(C)=O + [CH2]CCCCc1ccccc1; 353.7
methoxy: COCCCCCCc1ccccc1; [CH2]OC + [CH2]CCCCc1ccccc1; 359.0
methoxycarbonyl: COC(=O)CCCCCCc1ccccc1; [CH2]C(=O)OC + [CH2]CCCCc1ccccc1; 359.2
cyclopropyl: c1ccc(CCCCCCC2CC2)cc1; [CH2]CCCCc1ccccc1 + [CH2]C1CC1; 360.6
hydroxy: OCCCCCCc1ccccc1; [CH2]O + [CH2]CCCCc1ccccc1; 361.1
carboxy: O=C(O)CCCCCCc1ccccc1; [CH2]C(=O)O + [CH2]CCCCc1ccccc1; 361.5
carbamoyl: NC(=O)CCCCCCc1ccccc1; [CH2]C(N)=O + [CH2]CCCCc1ccccc1; 366.6
ethyl: CCCCCCCCc1ccccc1; [CH2]CC + [CH2]CCCCc1ccccc1; 370.1
methyl: CCCCCCCc1ccccc1; [CH2]C + [CH2]CCCCc1ccccc1; 370.1
chloro: ClCCCCCCc1ccccc1; [CH2]Cl + [CH2]CCCCc1ccccc1; 370.5
tert-butyl: CC(C)(C)CCCCCCc1ccccc1; [CH2]C(C)(C)C + [CH2]CCCCc1ccccc1; 371.1
hydroxymethyl: OCCCCCCCc1ccccc1; [CH2]CO + [CH2]CCCCc1ccccc1; 372.1
isopropyl: CC(C)CCCCCCc1ccccc1; [CH2]C(C)C + [CH2]CCCCc1ccccc1; 372.2
aminomethyl: NCCCCCCCc1ccccc1; [CH2]CN + [CH2]CCCCc1ccccc1; 373.5
acetoxy: CC(=O)OCCCCCCc1ccccc1; [CH2]OC(C)=O + [CH2]CCCCc1ccccc1; 373.8
bromo: BrCCCCCCc1ccccc1; [CH2]Br + [CH2]CCCCc1ccccc1; 377.8
nitro: O=[N+]([O-])CCCCCCc1ccccc1; [CH2][N+](=O)[O-] + [CH2]CCCCc1ccccc1; 382.5
fluoro: FCCCCCCc1ccccc1; [CH2]F + [CH2]CCCCc1ccccc1; 385.2
trifluoromethyl: FC(F)(F)CCCCCCc1ccccc1; [CH2]C(F)(F)F + [CH2]CCCCc1ccccc1; 389.9
methylsulfonyl: CS(=O)(=O)CCCCCCc1ccccc1; [CH2]S(C)(=O)=O + [CH2]CCCCc1ccccc1; 392.5

dimethylamino: CN(C)c1cc(CN)no1; CN(C)c1[c]c(CN)no1 + [H]; 505.8
phenyl: NCc1cc(-c2ccccc2)on1; NCc1[c]c(-c2ccccc2)on1 + [H]; 505.8
ethyl: CCc1cc(CN)no1; CCc1[c]c(CN)no1 + [H]; 506.3
methyl: Cc1cc(CN)no1; Cc1[c]c(CN)no1 + [H]; 506.6
aminomethyl: NCc1cc(CN)on1; NCc1[c]c(CN)on1 + [H]; 506.8
vinyl: C=Cc1cc(CN)no1; C=Cc1[c]c(CN)no1 + [H]; 507.3
tert-butyl: CC(C)(C)c1cc(CN)no1; CC(C)(C)c1[c]c(CN)no1 + [H]; 507.9
H: NCc1ccon1; NCc1[c]con1 + [H]; 508.2
isopropyl: CC(C)c1cc(CN)no1; CC(C)c1[c]c(CN)no1 + [H]; 508.3
amino: NCc1cc(N)on1; NCc1[c]c(N)on1 + [H]; 508.4
cyclopropyl: NCc1cc(C2CC2)on1; NCc1[c]c(C2CC2)on1 + [H]; 508.6
acetoxy: CC(=O)Oc1cc(CN)no1; CC(=O)Oc1[c]c(CN)no1 + [H]; 509.2
methoxy: COc1cc(CN)no1; COc1[c]c(CN)no1 + [H]; 509.2
mercapto: NCc1cc(S)on1; NCc1[c]c(S)on1 + [H]; 509.7
methylthio: CSc1cc(CN)no1; CSc1[c]c(CN)no1 + [H]; 509.8
ethynyl: C#Cc1cc(CN)no1; C#Cc1[c]c(CN)no1 + [H]; 509.9
hydroxymethyl: NCc1cc(CO)on1; NCc1[c]c(CO)on1 + [H]; 510.1
benzyl: NCc1cc(Cc2ccccc2)on1; NCc1[c]c(Cc2ccccc2)on1 + [H]; 510.8
methoxycarbonyl: COC(=O)c1cc(CN)no1; COC(=O)c1[c]c(CN)no1 + [H]; 511.5
acetyl: CC(=O)c1cc(CN)no1; CC(=O)c1[c]c(CN)no1 + [H]; 511.6
acetamido: CC(=O)Nc1cc(CN)no1; CC(=O)Nc1[c]c(CN)no1 + [H]; 511.7
bromo: NCc1cc(Br)on1; NCc1[c]c(Br)on1 + [H]; 512.0
formyl: NCc1cc(C=O)on1; NCc1[c]c(C=O)on1 + [H]; 512.3
carbamoyl: NCc1cc(C(N)=O)on1; NCc1[c]c(C(N)=O)on1 + [H]; 512.4
hydroxy: NCc1cc(O)on1; NCc1[c]c(O)on1 + [H]; 512.5
chloro: NCc1cc(Cl)on1; NCc1[c]c(Cl)on1 + [H]; 512.6
trifluoromethyl: NCc1cc(C(F)(F)F)on1; NCc1[c]c(C(F)(F)F)on1 + [H]; 513.5
carboxy: NCc1cc(C(=O)O)on1; NCc1[c]c(C(=O)O)on1 + [H]; 514.0
cyano: N#Cc1cc(CN)no1; N#Cc1[c]c(CN)no1 + [H]; 514.1
fluoro: NCc1cc(F)on1; NCc1[c]c(F)on1 + [H]; 514.8
nitro: NCc1cc([N+](=O)[O-])on1; NCc1[c]c([N+](=O)[O-])on1 + [H]; 516.5
methylsulfonyl: CS(=O)(=O)c1cc(CN)no1; CS(=O)(=O)c1[c]c(CN)no1 + [H]; 516.6